## Calculated bond lengths and angles (isolated molecules, atoms numbered as in the SMILES, hydrogens last)

### CS(=O)(=O)/C=C\c1cccc(CC#N)c1

bond     length (Å)
C1-S2    1.766
S2=O3    1.432
S2=O4    1.436
S2-C5    1.765
C5=C6    1.340
C6-C7    1.470
C7:C8    1.400
C8:C9    1.386
C9:C10   1.392
C10:C11  1.391
C11-C12  1.515
C12-C13  1.461
C13#N14  1.156
C11:C15  1.393
C15:C7   1.395

angle       value (degrees)
C1-S2-O3    107.8
C1-S2-O4    108.1
C1-S2-C5    104.6
O3-S2-O4    119.6
O3-S2-C5    105.3
O4-S2-C5    110.5
S2-C5-C6    129.3
C5-C6-C7    130.8
C6-C7-C8    118.0
C6-C7-C15   123.0
C8-C7-C15   119.0
C7-C8-C9    120.4
C8-C9-C10   120.3
C9-C10-C11  119.9

### C=C/C=C(/SC)C(=O)CC(=O)O

bond     length (Å)
C1=C2    1.340
C2-C3    1.451
C3=C4    1.352
C4-S5    1.773
S5-C6    1.810
C4-C7    1.494
C7=O8    1.212
C7-C9    1.519
C9-C10   1.505
C10=O11  1.203
C10-O12  1.345

angle        value (degrees)
C1-C2-C3     120.6
C2-C3-C4     127.7
C3-C4-S5     119.0
C3-C4-C7     122.6
S5-C4-C7     118.3
C4-S5-C6     100.1
C4-C7-O8     122.4
C4-C7-C9     117.4
O8-C7-C9     120.2
C7-C9-C10    112.1
C9-C10-O11   125.6
C9-C10-O12   111.3
O11-C10-O12  123.0